**Computed geometry (isolated molecules, Å, at the energy minimum)**

C#C[C@H]1CCC[C@@H]1C=O, C8H10O

19
C#C[C@H]1CCC[C@@H]1C=O C8H10O
H -1.974 -0.851 0.545
C -1.419 -0.251 -0.170
H -0.298 -2.068 -0.542
C -0.487 -1.118 -1.041
C 0.815 -0.326 -1.133
H 2.032 -2.217 2.787
H 1.675 -0.938 -1.397
H -1.794 2.501 0.135
O 0.062 2.850 -0.543
H -0.704 0.803 1.619
H -0.917 -1.334 -2.017
C -0.491 0.768 0.549
H 0.726 0.481 -1.861
C -0.752 2.151 0.009
C 1.722 -1.501 2.067
H -2.154 0.274 -0.783
C 0.945 0.304 0.262
C 1.383 -0.677 1.254
H 1.628 1.152 0.259

Rotational constants (GHz): 2.459, 1.332, 1.128

NC(=O)c1ccc(C(N)=O)nn1, C6H6N4O2

18
NC(=O)c1ccc(C(N)=O)nn1 C6H6N4O2
H 2.170 1.204 -2.184
N -1.641 1.824 2.511
N 0.687 0.770 -0.559
H 0.068 -2.515 -0.877
H 2.933 0.201 -3.402
O -2.422 -0.300 2.739
N -0.103 1.072 0.465
N 2.308 0.313 -2.626
C -1.717 0.521 2.181
O 1.733 -1.887 -2.626
H -1.027 2.429 1.996
C -0.840 0.117 1.026
C -0.838 -1.212 0.602
C 1.641 -0.763 -2.169
H -2.194 2.162 3.275
C 0.728 -0.482 -1.005
H -1.466 -1.928 1.110
C -0.021 -1.525 -0.457

Rotational constants (GHz): 2.912, 0.500, 0.427

CCOc1cc(Br)cc(SC)c1, C9H11BrOS

23
CCOc1cc(Br)cc(SC)c1 C9H11BrOS
C 3.395 1.202 2.301
H 3.555 0.177 2.627
C -2.723 0.282 -0.578
S 1.655 1.524 2.001
C -0.078 0.372 0.314
C -4.043 -0.012 -1.244
O -1.754 -0.587 -1.152
C 1.735 -1.358 -0.838
H 3.216 -0.513 0.460
C -0.486 -0.504 -0.682
H -3.978 0.165 -2.315
H 3.996 1.418 1.420
C 2.182 -0.493 0.159
C 0.428 -1.387 -1.272
H -2.423 1.321 -0.739
H -0.773 1.055 0.778
H 3.683 1.878 3.102
C 1.260 0.373 0.733
H -4.816 0.634 -0.831
H -2.780 0.104 0.499
H 0.096 -2.063 -2.044
H -4.330 -1.048 -1.079
Br 2.984 -2.541 -1.622

Rotational constants (GHz): 0.561, 0.380, 0.227

CC(C)(C)[C@H]1CCC[C@H](F)CC1, C11H21F

33
CC(C)(C)[C@H]1CCC[C@H](F)CC1 C11H21F
H -3.049 -0.304 -1.242
H -0.028 -1.301 0.748
C -1.355 -0.178 -2.538
C 0.542 0.545 1.650
H 1.521 -1.175 2.546
C 1.018 -0.216 -0.753
H 2.604 -0.197 1.552
C 0.800 -1.338 -1.773
C -0.122 -0.971 -2.919
H -1.410 1.232 -0.199
H 1.765 2.003 0.583
H 1.222 2.527 2.173
H 0.427 -0.434 -3.696
H 1.752 -1.661 -2.195
H 0.973 0.758 -1.249
H -1.950 -1.647 -1.068
H 2.030 -0.306 -0.364
H 2.106 0.382 3.134
C 0.926 1.978 1.277
C -1.389 0.156 0.005
H -2.067 -0.306 -3.355
H 0.092 2.514 0.824
H 0.373 -2.209 -1.273
H -0.904 -0.404 2.973
C 0.027 -0.255 0.419
H -1.369 1.225 2.470
C -0.525 0.595 2.747
H -2.057 -0.009 0.850
H -1.096 0.883 -2.517
C 1.766 -0.155 2.247
F -0.537 -2.173 -3.512
H -0.095 1.005 3.662
C -1.990 -0.563 -1.205

Rotational constants (GHz): 1.796, 0.512, 0.460

CC(C)(C)[C@H]1CCC[C@@H](F)CC1, C11H21F

33
CC(C)(C)[C@H]1CCC[C@@H](F)CC1 C11H21F
C -0.050 -1.744 0.360
H -0.680 2.540 1.155
H -1.674 -2.180 -1.046
H -0.490 -1.649 2.487
C -0.640 2.786 -0.967
H 1.803 2.000 -0.502
H 0.910 0.475 1.961
H -1.378 -3.439 0.145
H 2.021 -1.963 -0.291
F 0.303 3.186 -1.927
C 1.033 -2.358 -0.528
H -1.026 0.101 0.737
H 1.233 -1.804 2.130
C 1.300 1.958 0.464
H 0.169 -3.194 1.947
H 1.985 -0.049 0.688
H -2.128 1.280 -0.833
C 0.044 2.827 0.387
H 0.669 0.443 -1.726
H 0.309 3.868 0.578
H 0.840 -2.173 -1.584
C 1.064 0.506 0.881
C -1.213 1.456 -1.406
H 1.066 -3.438 -0.381
C 0.237 -2.113 1.817
C -0.298 0.241 -1.260
C -1.403 -2.358 -0.006
H -2.194 -1.950 0.626
C -0.117 -0.202 0.200
H 1.993 2.403 1.179
H -1.429 3.539 -0.999
H -1.513 1.574 -2.449
H -0.745 -0.567 -1.838

Rotational constants (GHz): 1.686, 0.554, 0.496